Computed geometry (isolated molecules, Å, at the energy minimum):

**CO[C@@](C)(O)F, C3H7FO2**

13
C3H7FO2
C 0.3098 1.6130 0.5229
O -0.7680 0.7367 0.2243
C -0.4358 -0.4070 -0.4750
C 0.5544 -1.3216 0.1970
O -1.5924 -1.0867 -0.7180
F 0.1169 -0.0046 -1.6901
H -0.1372 2.4926 0.9726
H 0.9987 1.1598 1.2356
H 0.8455 1.8962 -0.3809
H 1.5301 -0.8486 0.2563
H 0.6398 -2.2306 -0.3909
H 0.1985 -1.5661 1.1938
H -2.2603 -0.4330 -0.9475

Rotational constants (GHz): 4.934, 3.014, 2.934

**C=CC/C=C\O[C@@H](C=C)CC#N, C10H13NO**

25
C10H13NO
C 2.0990 -3.6580 1.6186
C 1.6147 -2.5470 1.0668
C 0.1573 -2.2908 0.8132
C -0.3356 -1.1095 1.5962
C -0.7461 0.0378 1.0603
O -0.7974 0.2232 -0.2951
C -1.0908 1.5455 -0.7025
C 0.0850 2.4709 -0.5817
C 1.3063 2.0809 -0.2263
C -1.5591 1.4092 -2.1534
C -1.9661 2.6960 -2.7112
N -2.2858 3.7282 -3.1215
H 1.4436 -4.4677 1.9126
H 3.1581 -3.7888 1.7868
H 2.2957 -1.7501 0.7871
H -0.4132 -3.1813 1.0845
H -0.0061 -2.1055 -0.2489
H -0.3389 -1.1743 2.6754
H -1.0727 0.8788 1.6598
H -1.9226 1.9351 -0.1041
H -0.1151 3.5092 -0.8201
H 2.1173 2.7914 -0.1697
H 1.5182 1.0501 0.0192
H -0.7460 0.9979 -2.7502
H -2.3997 0.7189 -2.1959

Rotational constants (GHz): 2.282, 0.359, 0.342

**CC(C)(C)C/N=C/c1ccco1, C10H15NO**

27
C10H15NO
C 3.1507 0.8453 -1.0994
C 1.6915 0.9372 -0.6633
C 0.9856 2.0331 -1.4558
C 1.6200 1.2468 0.8288
C 1.0346 -0.4205 -0.9430
N -0.3581 -0.4418 -0.5456
C -0.7008 -1.3315 0.2959
C -2.0636 -1.4358 0.7778
C -3.2114 -0.7480 0.5242
C -4.2212 -1.3479 1.3324
C -3.6123 -2.3521 2.0141
O -2.2982 -2.4233 1.6916
H 3.2277 0.6066 -2.1615
H 3.6815 0.0748 -0.5379
H 3.6589 1.7953 -0.9305
H -0.0659 2.0929 -1.1811
H 1.0463 1.8362 -2.5275
H 1.4528 2.9999 -1.2629
H 2.0947 0.4566 1.4145
H 0.5859 1.3408 1.1592
H 2.1344 2.1834 1.0473
H 1.0759 -0.6081 -2.0193
H 1.6089 -1.2104 -0.4376
H 0.0045 -2.0624 0.7059
H -3.3042 0.0773 -0.1581
H -5.2584 -1.0722 1.4002
H -3.9598 -3.0722 2.7314

Rotational constants (GHz): 2.703, 0.377, 0.363